Bond strengths of NCc1cccc(C(=O)OCCO)c1, computed (isolated molecules, 298.15 K, ±0.03 eV)

bond: radicals formed | bond dissociation enthalpy (eV)
C-N: [NH2] + [CH2]c1cccc(C(=O)OCCO)c1 | 3.197
C-C: [CH2]N + O=C(OCCO)c1c[c]ccc1 | 4.159
C-C: NCc1c[c]ccc1 + O=[C]OCCO | 4.694
C-O: NCc1cccc([C]=O)c1 + [O]CCO | 4.350
C-O: NCc1cccc(C([O])=O)c1 + [CH2]CO | 3.917
C-C: [CH2]OC(=O)c1cccc(CN)c1 + [CH2]O | 3.782
C-O: [CH2]COC(=O)c1cccc(CN)c1 + [OH] | 4.153
N-H: [NH]Cc1cccc(C(=O)OCCO)c1 + [H] | 4.336
C-H: N[CH]c1cccc(C(=O)OCCO)c1 + [H] | 3.473
C-H: NCc1[c]ccc(C(=O)OCCO)c1 + [H] | 4.895
C-H: NCc1c[c]cc(C(=O)OCCO)c1 + [H] | 4.889
C-H: NCc1cc[c]c(C(=O)OCCO)c1 + [H] | 4.938
C-H: NCc1cccc(C(=O)O[CH]CO)c1 + [H] | 4.320
C-H: NCc1cccc(C(=O)OC[CH]O)c1 + [H] | 3.957
O-H: NCc1cccc(C(=O)OCC[O])c1 + [H] | 4.633
C-H: NCc1[c]c(C(=O)OCCO)ccc1 + [H] | 4.929